**Enthalpies of isomers, computed (isolated molecules, 298.15 K)**

C14H20N2O (±1.1 kJ/mol):

| isomer | ΔH relative to the lowest isomer listed (kJ/mol) |
| --- | --- |
| CC(C)[C@@H]1CC[C@@H]1/C=C/c1cc[nH]c1C(N)=O | 5.7 |
| CC(C)[C@@H]1CC[C@@H]1/C=C\c1cc[nH]c1C(N)=O | 5.4 |
| CC(C)[C@@H]1CC[C@H]1/C=C/c1cc[nH]c1C(N)=O | 3.5 |
| CC(C)[C@@H]1CC[C@H]1/C=C\c1cc[nH]c1C(N)=O | 0.0 |

C13H22O (±1 kJ/mol):

| isomer | ΔH relative to the lowest isomer listed (kJ/mol) |
| --- | --- |
| C1CC(OC[C@@H]2CC[C@H]3CCC[C@@H]32)C1 | 36.7 |
| C1CC(OC[C@@H]2CC[C@@H]3CCC[C@H]32)C1 | 32.2 |
| C1CC(OC[C@@H]2CC[C@@H]3CCC[C@@H]32)C1 | 1.0 |
| C1CC(OC[C@@H]2CC[C@H]3CCC[C@H]32)C1 | 0.0 |

C6H13FO2Si (±1.9 kJ/mol):

| isomer | ΔH relative to the lowest isomer listed (kJ/mol) |
| --- | --- |
| C[Si](C)(C)CC(=O)[C@@H](O)F | 24.9 |
| C[Si](C)(C)CC(=O)OCF | 0.0 |

C12H18N8O3 (±1.4 kJ/mol):

| isomer | ΔH relative to the lowest isomer listed (kJ/mol) |
| --- | --- |
| CC(C)(C)[C@@](N)(O)[C@H](NC(=O)Nc1nnno1)c1ccncn1 | 5.9 |
| CC(C)(C)[C@@](N)(O)[C@@H](NC(=O)Nc1nnno1)c1ccncn1 | 0.0 |

C11H17NOSi (±1 kJ/mol):

| isomer | ΔH relative to the lowest isomer listed (kJ/mol) |
| --- | --- |
| C[Si](C)(C)O/C=C/c1ccc(N)cc1 | 5.3 |
| C[Si](C)(C)O/C=C\c1ccc(N)cc1 | 0.0 |

C7H9BrO2 (±1.9 kJ/mol):

| isomer | ΔH relative to the lowest isomer listed (kJ/mol) |
| --- | --- |
| C=C(C)CC(=O)C(=O)CBr | 3.9 |
| O=C(O)C/C=C/[C@@H]1C[C@H]1Br | 0.0 |

C11H16 (±0.9 kJ/mol):

| isomer | ΔH relative to the lowest isomer listed (kJ/mol) |
| --- | --- |
| C#CC/C=C\C=C/C(C)(C)C | 26.0 |
| C#CC/C=C/C=C\C(C)(C)C | 15.4 |
| C#CC/C=C\C=C\C(C)(C)C | 7.4 |
| C#CC/C=C/C=C/C(C)(C)C | 0.0 |

C11H9F4N5O3S (±1.4 kJ/mol):

| isomer | ΔH relative to the lowest isomer listed (kJ/mol) |
| --- | --- |
| O=S(=O)(Nc1nncc2c1C[C@@H](F)C[C@H]2C(F)(F)F)c1cnno1 | 7.0 |
| O=S(=O)(Nc1nncc2c1C[C@@H](F)C[C@@H]2C(F)(F)F)c1cnno1 | 0.0 |